Electron affinities of radicals (computed, gas phase, 298.15 K, machine-learned potential, ±2 kJ/mol):

radical,anion,electron affinity (kJ/mol)
CC(C)(C)CC=CC[O],CC(C)(C)CC=CC[O-],193